Bond strengths (calculated, gas phase, 298.15 K, from a machine-learned potential, ±0.5 kcal/mol):

Oc1cc(C(F)(F)F)on1

bond: radicals formed; bond dissociation enthalpy (kcal/mol)
O-H: [O]c1cc(C(F)(F)F)on1 + [H]; 95.1
C-C: Oc1c[c]on1 + F[C](F)F; 111.2
C-O: [OH] + FC(F)(F)c1c[c]no1; 118.0
C-H: Oc1[c]c(C(F)(F)F)on1 + [H]; 123.5
C-F: Oc1cc([C](F)F)on1 + [F]; 125.7

Oc1cc(C2CC2)no1

O-H: [O]c1cc(C2CC2)no1 + [H]; 76.9
C-H: Oc1cc([C]2CC2)no1 + [H]; 101.9
C-H: Oc1cc(C2[CH]C2)no1 + [H]; 110.6
C-C: Oc1c[c]no1 + [CH]1CC1; 117.9
C-O: [OH] + [c]1cc(C2CC2)no1; 118.0
C-H: Oc1[c]c(C2CC2)no1 + [H]; 122.5